Conformers of CC(=O)N[C@@H](N)CC1CCC1 (computed, gas phase, atoms numbered as in the SMILES, hydrogens last, from a machine-learned potential, ±0.4 kJ/mol)

{"conformer": "1", "shape": "C1-C2-N4-C5 -178°; C2-N4-C5-N6 137°; N4-C5-N6-H17 -73°; N4-C5-C7-C8 64°; C5-C7-C8-C9 173°", "delta_e_kj_per_mol": 0.0}
{"conformer": "2", "shape": "C1-C2-N4-C5 -179°; C2-N4-C5-N6 136°; N4-C5-N6-H17 171°; N4-C5-C7-C8 62°; C5-C7-C8-C9 -77°", "delta_e_kj_per_mol": 1.5}
{"conformer": "3", "shape": "C1-C2-N4-C5 177°; C2-N4-C5-N6 158°; N4-C5-N6-H17 166°; N4-C5-C7-C8 170°; C5-C7-C8-C9 -62°", "delta_e_kj_per_mol": 2.4}
{"conformer": "4", "shape": "C1-C2-N4-C5 179°; C2-N4-C5-N6 129°; N4-C5-N6-H17 67°; N4-C5-C7-C8 62°; C5-C7-C8-C9 172°", "delta_e_kj_per_mol": 3.3}
{"conformer": "5", "shape": "C1-C2-N4-C5 175°; C2-N4-C5-N6 154°; N4-C5-N6-H17 66°; N4-C5-C7-C8 169°; C5-C7-C8-C9 -64°", "delta_e_kj_per_mol": 5.4}